Enthalpies of homolysis (computed, gas phase, 298.15 K, from a machine-learned potential, ±0.5 kcal/mol)

CC(C)C(N)C(=O)NCC(C)(C)C:

| bond | radicals formed | enthalpy of homolysis (kcal/mol) |
| --- | --- | --- |
| C-C | [CH3] + C[CH]C(N)C(=O)NCC(C)(C)C | 87.7 |
| C-C | C[CH]C + CC(C)(C)CNC(=O)[CH]N | 75.5 |
| C-N | CC(C)[CH]C(=O)NCC(C)(C)C + [NH2] | 83.2 |
| C-C | CC(C)[CH]N + CC(C)(C)CN[C]=O | 83.4 |
| C-N | CC(C)C(N)[C]=O + CC(C)(C)C[NH] | 98.5 |
| C-N | CC(C)C(N)C([NH])=O + [CH2]C(C)(C)C | 99.6 |
| C-C | [CH2]NC(=O)C(N)C(C)C + C[C](C)C | 81.2 |
| C-C | C[C](C)CNC(=O)C(N)C(C)C + [CH3] | 88.6 |
| C-H | [CH2]C(C)C(N)C(=O)NCC(C)(C)C + [H] | 102.4 |
| C-H | C[C](C)C(N)C(=O)NCC(C)(C)C + [H] | 96.3 |
| C-H | CC(C)[C](N)C(=O)NCC(C)(C)C + [H] | 84.4 |
| N-H | CC(C)C([NH])C(=O)NCC(C)(C)C + [H] | 100.2 |
| N-H | CC(C)C(N)C(=O)[N]CC(C)(C)C + [H] | 108.8 |
| C-H | CC(C)C(N)C(=O)N[CH]C(C)(C)C + [H] | 95.4 |
| C-H | [CH2]C(C)(C)CNC(=O)C(N)C(C)C + [H] | 102.3 |

CC(C)C(N)C(=O)NCC(F)(F)F:

| bond | radicals formed | enthalpy of homolysis (kcal/mol) |
| --- | --- | --- |
| C-C | [CH3] + C[CH]C(N)C(=O)NCC(F)(F)F | 89.2 |
| C-C | C[CH]C + N[CH]C(=O)NCC(F)(F)F | 76.6 |
| C-N | CC(C)[CH]C(=O)NCC(F)(F)F + [NH2] | 83.5 |
| C-C | CC(C)[CH]N + O=[C]NCC(F)(F)F | 85.3 |
| C-N | CC(C)C(N)[C]=O + [NH]CC(F)(F)F | 99.6 |
| C-N | CC(C)C(N)C([NH])=O + [CH2]C(F)(F)F | 99.6 |
| C-C | [CH2]NC(=O)C(N)C(C)C + F[C](F)F | 92.9 |
| C-F | CC(C)C(N)C(=O)NC[C](F)F + [F] | 128.0 |
| C-H | [CH2]C(C)C(N)C(=O)NCC(F)(F)F + [H] | 101.8 |
| C-H | C[C](C)C(N)C(=O)NCC(F)(F)F + [H] | 96.4 |
| C-H | CC(C)[C](N)C(=O)NCC(F)(F)F + [H] | 86.2 |
| N-H | CC(C)C([NH])C(=O)NCC(F)(F)F + [H] | 100.8 |
| N-H | CC(C)C(N)C(=O)[N]CC(F)(F)F + [H] | 112.0 |
| C-H | CC(C)C(N)C(=O)N[CH]C(F)(F)F + [H] | 95.5 |

CC(C)C(N)C(=O)NCC1CC1:

| bond | radicals formed | enthalpy of homolysis (kcal/mol) |
| --- | --- | --- |
| C-C | [CH3] + C[CH]C(N)C(=O)NCC1CC1 | 87.7 |
| C-C | C[CH]C + N[CH]C(=O)NCC1CC1 | 71.8 |
| C-N | CC(C)[CH]C(=O)NCC1CC1 + [NH2] | 82.6 |
| C-C | CC(C)[CH]N + O=[C]NCC1CC1 | 82.6 |
| C-N | CC(C)C(N)[C]=O + [NH]CC1CC1 | 97.8 |
| C-N | CC(C)C(N)C([NH])=O + [CH2]C1CC1 | 95.0 |
| C-C | [CH2]NC(=O)C(N)C(C)C + [CH]1CC1 | 91.5 |
| C-H | [CH2]C(C)C(N)C(=O)NCC1CC1 + [H] | 100.4 |
| C-H | C[C](C)C(N)C(=O)NCC1CC1 + [H] | 96.3 |
| C-H | CC(C)[C](N)C(=O)NCC1CC1 + [H] | 86.0 |
| N-H | CC(C)C([NH])C(=O)NCC1CC1 + [H] | 99.7 |
| N-H | CC(C)C(N)C(=O)[N]CC1CC1 + [H] | 108.5 |
| C-H | CC(C)C(N)C(=O)N[CH]C1CC1 + [H] | 91.2 |
| C-H | CC(C)C(N)C(=O)NC[C]1CC1 + [H] | 107.3 |
| C-H | CC(C)C(N)C(=O)NCC1[CH]C1 + [H] | 108.8 |

CC(C)C(N)C(=O)NCF:

| bond | radicals formed | enthalpy of homolysis (kcal/mol) |
| --- | --- | --- |
| C-C | [CH3] + C[CH]C(N)C(=O)NCF | 87.9 |
| C-C | C[CH]C + N[CH]C(=O)NCF | 71.2 |
| C-N | CC(C)[CH]C(=O)NCF + [NH2] | 84.1 |
| C-C | CC(C)[CH]N + O=[C]NCF | 84.1 |
| C-N | CC(C)C(N)[C]=O + [NH]CF | 97.3 |
| C-N | CC(C)C(N)C([NH])=O + [CH2]F | 103.0 |
| C-F | [CH2]NC(=O)C(N)C(C)C + [F] | 108.8 |
| C-H | [CH2]C(C)C(N)C(=O)NCF + [H] | 102.3 |
| C-H | C[C](C)C(N)C(=O)NCF + [H] | 96.3 |
| C-H | CC(C)[C](N)C(=O)NCF + [H] | 86.1 |
| N-H | CC(C)C([NH])C(=O)NCF + [H] | 100.3 |
| N-H | CC(C)C(N)C(=O)[N]CF + [H] | 111.6 |
| C-H | CC(C)C(N)C(=O)N[CH]F + [H] | 98.5 |

CC(C)C(N)C(=O)NCN(C)C:

| bond | radicals formed | enthalpy of homolysis (kcal/mol) |
| --- | --- | --- |
| C-C | [CH3] + C[CH]C(N)C(=O)NCN(C)C | 87.4 |
| C-C | C[CH]C + CN(C)CNC(=O)[CH]N | 72.4 |
| C-N | CC(C)[CH]C(=O)NCN(C)C + [NH2] | 83.4 |
| C-C | CC(C)[CH]N + CN(C)CN[C]=O | 82.6 |
| C-N | CC(C)C(N)[C]=O + CN(C)C[NH] | 98.7 |
| C-N | CC(C)C(N)C([NH])=O + [CH2]N(C)C | 92.3 |
| C-N | [CH2]NC(=O)C(N)C(C)C + C[N]C | 75.2 |
| C-N | C[N]CNC(=O)C(N)C(C)C + [CH3] | 80.1 |
| C-H | [CH2]C(C)C(N)C(=O)NCN(C)C + [H] | 101.9 |
| C-H | C[C](C)C(N)C(=O)NCN(C)C + [H] | 96.0 |
| C-H | CC(C)[C](N)C(=O)NCN(C)C + [H] | 85.4 |
| N-H | CC(C)C([NH])C(=O)NCN(C)C + [H] | 100.9 |
| N-H | CC(C)C(N)C(=O)[N]CN(C)C + [H] | 110.0 |
| C-H | CC(C)C(N)C(=O)N[CH]N(C)C + [H] | 92.6 |
| C-H | [CH2]N(C)CNC(=O)C(N)C(C)C + [H] | 93.1 |

CC(C)C(N)C(=O)NCS:

| bond | radicals formed | enthalpy of homolysis (kcal/mol) |
| --- | --- | --- |
| C-C | [CH3] + C[CH]C(N)C(=O)NCS | 88.0 |
| C-C | C[CH]C + N[CH]C(=O)NCS | 75.5 |
| C-N | CC(C)[CH]C(=O)NCS + [NH2] | 82.7 |
| C-C | CC(C)[CH]N + O=[C]NCS | 84.6 |
| C-N | CC(C)C(N)[C]=O + [NH]CS | 98.3 |
| C-N | CC(C)C(N)C([NH])=O + [CH2]S | 92.6 |
| C-S | [CH2]NC(=O)C(N)C(C)C + [SH] | 68.6 |
| C-H | [CH2]C(C)C(N)C(=O)NCS + [H] | 101.0 |
| C-H | C[C](C)C(N)C(=O)NCS + [H] | 96.1 |
| C-H | CC(C)[C](N)C(=O)NCS + [H] | 85.2 |
| N-H | CC(C)C([NH])C(=O)NCS + [H] | 100.2 |
| N-H | CC(C)C(N)C(=O)[N]CS + [H] | 110.4 |
| C-H | CC(C)C(N)C(=O)N[CH]S + [H] | 92.2 |
| S-H | CC(C)C(N)C(=O)NC[S] + [H] | 88.4 |

CC(C)C(N)C(=O)NCS(C)(=O)=O:

| bond | radicals formed | enthalpy of homolysis (kcal/mol) |
| --- | --- | --- |
| C-C | [CH3] + C[CH]C(N)C(=O)NCS(C)(=O)=O | 88.0 |
| C-C | C[CH]C + CS(=O)(=O)CNC(=O)[CH]N | 75.3 |
| C-N | CC(C)[CH]C(=O)NCS(C)(=O)=O + [NH2] | 82.6 |
| C-C | CC(C)[CH]N + CS(=O)(=O)CN[C]=O | 85.6 |
| C-N | CC(C)C(N)[C]=O + CS(=O)(=O)C[NH] | 100.0 |
| C-N | CC(C)C(N)C([NH])=O + [CH2]S(C)(=O)=O | 101.8 |
| C-S | [CH2]NC(=O)C(N)C(C)C + C[S](=O)=O | 65.9 |
| C-S | CC(C)C(N)C(=O)NC[S](=O)=O + [CH3] | 71.5 |
| C-H | [CH2]C(C)C(N)C(=O)NCS(C)(=O)=O + [H] | 101.1 |
| C-H | C[C](C)C(N)C(=O)NCS(C)(=O)=O + [H] | 98.4 |
| C-H | CC(C)[C](N)C(=O)NCS(C)(=O)=O + [H] | 85.3 |
| N-H | CC(C)C([NH])C(=O)NCS(C)(=O)=O + [H] | 100.8 |
| N-H | CC(C)C(N)C(=O)[N]CS(C)(=O)=O + [H] | 111.9 |
| C-H | CC(C)C(N)C(=O)N[CH]S(C)(=O)=O + [H] | 94.4 |
| C-H | [CH2]S(=O)(=O)CNC(=O)C(N)C(C)C + [H] | 103.8 |

CC(C)C(N)C(=O)NC[N+](=O)[O-]:

| bond | radicals formed | enthalpy of homolysis (kcal/mol) |
| --- | --- | --- |
| C-C | [CH3] + C[CH]C(N)C(=O)NC[N+](=O)[O-] | 88.2 |
| C-C | C[CH]C + N[CH]C(=O)NC[N+](=O)[O-] | 71.6 |
| C-N | CC(C)[CH]C(=O)NC[N+](=O)[O-] + [NH2] | 83.4 |
| C-C | CC(C)[CH]N + O=[C]NC[N+](=O)[O-] | 87.0 |
| C-N | CC(C)C(N)[C]=O + [NH]C[N+](=O)[O-] | 98.6 |
| C-N | CC(C)C(N)C([NH])=O + [CH2][N+](=O)[O-] | 99.9 |
| C-H | [CH2]C(C)C(N)C(=O)NC[N+](=O)[O-] + [H] | 101.5 |
| C-H | C[C](C)C(N)C(=O)NC[N+](=O)[O-] + [H] | 96.7 |
| C-H | CC(C)[C](N)C(=O)NC[N+](=O)[O-] + [H] | 85.3 |
| N-H | CC(C)C([NH])C(=O)NC[N+](=O)[O-] + [H] | 101.2 |
| N-H | CC(C)C(N)C(=O)[N]C[N+](=O)[O-] + [H] | 113.4 |
| C-H | CC(C)C(N)C(=O)N[CH][N+](=O)[O-] + [H] | 89.5 |
| C-N | [CH2]NC(=O)C(N)C(C)C + O=[N+][O-] | 55.8 |